Calculated positions (Å), relaxed molecules. Atoms in the order of the SMILES, hydrogens last

## C=C(C)COCC(C)=O

Bonds of each atom but hydrogen, with their lengths:
C1: C2 1.34, H10 1.08, H11 1.09
C2: C1 1.34, C3 1.50, C4 1.49
C3: C2 1.50, H12 1.09, H13 1.10, H14 1.08
C4: C2 1.49, O5 1.43, H15 1.09, H16 1.09
O5: C4 1.43, C6 1.40
C6: O5 1.40, C7 1.51, H17 1.10, H18 1.10
C7: C6 1.51, C8 1.50, O9 1.21
C8: C7 1.50, H19 1.09, H20 1.08, H21 1.08
O9: C7 1.21

Angles: C1–C2–C3 123°, C1–C2–C4 121°, C3–C2–C4 116°, C2–C4–O5 113°, C4–O5–C6 112°, O5–C6–C7 111°, C6–C7–C8 118°, C6–C7–O9 119°, C8–C7–O9 123°

21
C=C(C)COCC(C)=O
C 0.99 2.68 0.03
C 0.63 1.57 0.68
C -0.54 1.52 1.62
C 1.40 0.30 0.51
O 0.57 -0.80 0.13
C 0.05 -0.65 -1.16
C -0.84 -1.82 -1.52
C -1.23 -2.77 -0.42
O -1.23 -1.94 -2.66
H 1.83 2.68 -0.65
H 0.46 3.62 0.18
H -0.22 1.19 2.61
H -1.27 0.78 1.27
H -1.03 2.48 1.71
H 2.20 0.43 -0.22
H 1.85 0.00 1.46
H 0.85 -0.59 -1.91
H -0.55 0.27 -1.26
H -1.69 -2.22 0.40
H -0.34 -3.23 -0.01
H -1.91 -3.52 -0.81

## c1ccc(-c2ccccn2)cc1

Bonds of each atom but hydrogen, with their lengths:
C1: C2 1.39, C12 1.39, H13 1.08
C2: C1 1.39, C3 1.39, H14 1.09
C3: C2 1.39, C4 1.40, H15 1.07
C4: C3 1.40, C5 1.48, C11 1.40
C5: C4 1.48, C6 1.41, N10 1.34
C6: C5 1.41, C7 1.38, H16 1.08
C7: C6 1.38, C8 1.38, H17 1.08
C8: C7 1.38, C9 1.39, H18 1.09
C9: C8 1.39, N10 1.33, H19 1.09
N10: C5 1.34, C9 1.33
C11: C4 1.40, C12 1.39, H20 1.08
C12: C1 1.39, C11 1.39, H21 1.08

Angles: C2–C1–C12 120°, C1–C2–C3 121°, C2–C3–C4 120°, C3–C4–C5 120°, C3–C4–C11 119°, C5–C4–C11 121°, C4–C5–C6 121°, C4–C5–N10 117°, C6–C5–N10 122°, C5–C6–C7 119°, C6–C7–C8 119°, C7–C8–C9 118°, C8–C9–N10 123°, C5–N10–C9 118°, C4–C11–C12 120°, C1–C12–C11 120°

21
c1ccc(-c2ccccn2)cc1
C -1.07 -2.67 1.94
C -0.32 -2.91 0.80
C 0.14 -1.86 0.02
C -0.16 -0.54 0.37
C 0.32 0.57 -0.48
C -0.34 1.81 -0.51
C 0.15 2.82 -1.32
C 1.28 2.57 -2.08
C 1.86 1.31 -2.01
N 1.40 0.33 -1.23
C -0.91 -0.30 1.53
C -1.36 -1.36 2.31
H -1.42 -3.49 2.55
H -0.09 -3.93 0.51
H 0.73 -2.03 -0.86
H -1.23 1.96 0.08
H -0.34 3.78 -1.35
H 1.71 3.33 -2.73
H 2.74 1.07 -2.60
H -1.13 0.71 1.84
H -1.94 -1.16 3.20

## C#CCCC(=S)OC[SiH3]

Bonds of each atom but hydrogen, with their lengths:
C1: C2 1.21, H10 1.06
C2: C1 1.21, C3 1.45
C3: C2 1.45, C4 1.54, H11 1.09, H12 1.09
C4: C3 1.54, C5 1.50, H13 1.09, H14 1.09
C5: C4 1.50, S6 1.64, O7 1.33
S6: C5 1.64
O7: C5 1.33, C8 1.45
C8: O7 1.45, Si9 1.89, H15 1.09, H16 1.09
Si9: C8 1.89, H17 1.48, H18 1.47, H19 1.47

Angles: C1–C2–C3 178°, C2–C3–C4 112°, C3–C4–C5 111°, C4–C5–S6 123°, C4–C5–O7 110°, S6–C5–O7 126°, C5–O7–C8 119°, O7–C8–Si9 111°

19
C#CCCC(=S)OC[SiH3]
C -1.97 -0.41 1.68
C -2.08 -0.42 0.48
C -2.17 -0.44 -0.97
C -0.87 -0.93 -1.63
C 0.28 -0.04 -1.27
S 0.46 1.48 -1.85
O 1.08 -0.65 -0.40
C 2.20 0.09 0.15
Si 1.69 1.08 1.68
H -1.89 -0.40 2.74
H -2.99 -1.08 -1.28
H -2.38 0.57 -1.33
H -0.66 -1.95 -1.31
H -1.00 -0.91 -2.71
H 2.63 0.73 -0.62
H 2.92 -0.68 0.42
H 2.88 1.86 2.09
H 0.56 1.98 1.40
H 1.33 0.14 2.75